## Spider of single atoms of F and Li, Li16F22, computed

Start (Å):
F (1.06, 1.46, -0.02); Li (-0.41, 1.63, 0.00); F (-1.52, 0.74, 0.10); F (-1.42, -0.73, 0.00); F (-0.48, -1.68, -0.10); Li (0.99, -1.46, -0.01); F (3.08, 1.26, 0.77); F (4.45, 1.93, 1.26); Li (5.44, 2.29, 0.13); F (6.56, 2.69, -1.17); F (1.24, 3.18, 0.81); F (1.82, 4.42, 1.41); F (2.30, 5.49, 0.08); F (2.76, 6.48, -1.08); Li (-1.33, 2.96, 0.80); Li (-1.86, 4.44, 1.39); F (-2.28, 5.41, 0.07); F (-2.76, 6.54, -1.13); Li (-3.04, 1.28, 0.83); Li (-4.52, 1.95, 1.41); F (-5.45, 2.19, 0.13); F (-6.50, 2.60, -1.10); Li (-3.09, -1.27, 0.69); Li (-4.35, -1.80, 1.33); Li (-5.49, -2.26, 0.15); F (-6.46, -2.81, -1.15); F (-1.33, -3.08, 0.82); Li (-1.81, -4.49, 1.33); F (-2.24, -5.46, 0.11); Li (-2.65, -6.47, -1.18); F (1.36, -3.01, 0.70); F (1.93, -4.51, 1.42); F (2.31, -5.49, 0.22); Li (2.68, -6.48, -1.21); Li (3.06, -1.33, 0.81); Li (4.33, -1.80, 1.41); Li (5.51, -2.11, 0.17); F (6.52, -2.70, -1.12)

Relaxed: Li16F22
Energy released: 1758 kcal/mol, ±2%

Relaxed positions (Å):
F 0.11 -0.56 -1.82
Li -0.86 0.83 -2.23
F -1.09 2.33 -1.31
F -2.54 0.09 -1.92
F -0.39 -3.14 -1.51
Li 0.67 -1.92 -0.76
F 2.10 0.20 2.94
F 4.57 -0.76 3.38
Li 3.76 0.43 2.21
F 4.22 0.41 0.56
F 0.85 1.20 0.49
F 0.89 2.54 0.94
F 1.66 4.10 -1.36
F 1.37 4.74 -2.58
Li -0.32 3.70 -0.61
Li -2.66 4.47 0.32
F -0.92 4.72 0.82
F -1.49 5.19 -0.93
Li -2.54 1.46 -0.59
Li -2.96 1.75 1.83
F -2.45 0.39 0.99
F -3.30 2.89 0.59
Li -1.36 -1.62 -1.85
Li -1.56 -1.14 0.79
Li -3.75 -1.17 -1.30
F -4.90 -2.23 -2.04
F -2.48 -2.11 -0.40
Li -1.86 -3.86 -0.79
F -3.22 -4.80 -1.26
Li -4.50 -3.87 -1.82
F 0.17 -1.51 0.95
F 1.78 -2.23 4.53
F 2.55 -2.50 2.81
Li 4.43 -2.33 2.52
Li 1.29 -1.25 2.28
Li 2.96 -0.86 4.09
Li 5.06 -1.03 0.18
F 5.07 -2.53 0.94

Heated to 2200 K, 1.5 ps at each temperature: Li16F16, 2 F2 (fluorine) and 2 F